**Isomers of C5H11BO2 (computed, gas phase, 298.15 K, ±0.008 eV)**

isomer: enthalpy above the lowest of these (eV)
CC[C@H]1C[C@H]1B(O)O: 0.045
CC[C@H]1C[C@@H]1B(O)O: 0.000